Geometry, calculated (isolated molecules, Å, at the energy minimum)

36
C12H22N2
C -0.3618 -0.9416 -2.4762
C -2.0561 -1.3443 -0.5537
C 1.0446 -0.6027 2.6695
C 0.0108 -1.1387 1.6566
H -0.9390 1.3087 2.2041
H -2.4886 -1.0781 -2.6468
C 1.0397 1.3955 -1.0579
N 1.0674 0.8634 2.5253
H -1.7593 0.8056 -0.6376
C -1.6343 -0.0127 0.0758
H 0.3494 -2.0583 1.1816
H 1.3227 3.4526 -0.4847
H 0.7260 -2.0694 -0.9903
H -0.0764 -1.4233 -3.4130
H 1.8642 1.3767 -1.7748
H 1.8372 -0.1744 0.1204
C 1.2783 2.4702 -0.0156
N 0.1570 2.4658 0.9140
H -2.3147 0.2076 0.9031
H 2.0375 -1.0137 2.4861
H -1.7217 -2.5960 -2.2561
C 0.8956 0.0152 -0.4120
H -0.9286 -1.3641 2.1658
H 2.2540 2.3040 0.4668
H 0.1358 1.6629 -1.6054
H 1.7290 -1.0864 -2.0262
H -3.1367 -1.4585 -0.4496
H -1.6200 -2.1592 0.0258
H -0.4898 0.1126 -2.7203
H 0.2372 3.2160 1.5866
C 0.7857 -1.0905 -1.4740
C -1.7047 -1.5269 -2.0328
H 0.7642 -0.8785 3.6857
C -0.2163 0.0057 0.6574
H 1.9404 1.1393 2.0980
C -0.0285 1.2152 1.6045

Structure: C1CC[C@H]2CCN[C@@H]3NCC[C@]23CC1